Enthalpies of isomers (calculated, isolated molecules, 298.15 K)

**C11H4BrF3N4O2S2 (±1.4 kJ/mol)**

| isomer | relative enthalpy (kJ/mol) |
| --- | --- |
| O/N=C\c1cc2snnc2nc1Sc1cc(Br)oc1C(F)(F)F | 8 |
| O/N=C/c1cc2snnc2nc1Sc1cc(Br)oc1C(F)(F)F | 0 |

**C7H7N5O4S (±3 kJ/mol)**

| isomer | relative enthalpy (kJ/mol) |
| --- | --- |
| CC(=O)c1cc(NS(=O)(=O)c2nnon2)c[nH]1 | 187 |
| CS(=O)(=O)c1nc(NC(=O)c2c[nH]cn2)no1 | 0 |
| O=S(=O)(Nc1nnno1)c1ccccc1NO | 246 |